Isomers (calculated, gas phase, 298.15 K)

**C6H10O2 (±0.18 kcal/mol)**

| isomer | enthalpy above the lowest of these (kcal/mol) |
| --- | --- |
| C[C@@H]1CC[C@@H](O)C1=O | 0.0 |
| C[C@@H]1CC[C@H](O)C1=O | 0.3 |

**C5H7FO2 (±0.4 kcal/mol)**

| isomer | enthalpy above the lowest of these (kcal/mol) |
| --- | --- |
| CC(=O)CCC(=O)F | 0.0 |
| O=C[C@@H]1CO[C@@H](F)C1 | 22.4 |
| CC(=O)OC/C=C/F | 22.8 |
| CC(=O)O/C(C)=C\F | 22.8 |
| CC(=O)/C=C/[C@@H](O)F | 24.1 |
| O=CCCC(=O)CF | 24.1 |
| C=CC(=O)OCCF | 24.6 |
| CC(=O)C[C@@H]1O[C@@H]1F | 38.2 |
| O=C=C(CO)CCF | 40.1 |
| O=C(CF)C[C@@H]1CO1 | 49.1 |
| O=C[C@@H](CF)[C@@H]1CO1 | 52.8 |
| O[C@@H](/C=C/F)[C@H]1CO1 | 60.8 |

**C14H22F3NO (±0.3 kcal/mol)**

| isomer | enthalpy above the lowest of these (kcal/mol) |
| --- | --- |
| FC(F)(F)O[C@@H]1CC[C@@H]2NCCC[C@H]3CCCC[C@]321 | 0.0 |
| FC(F)(F)O[C@@H]1CC[C@H]2NCCC[C@@H]3CCCC[C@@]321 | 0.9 |
| FC(F)(F)O[C@@H]1CC[C@@H]2NCCC[C@@H]3CCCC[C@@]321 | 2.6 |
| FC(F)(F)O[C@@H]1CC[C@@H]2NCCC[C@H]3CCCC[C@@]321 | 8.4 |

**C11H19B2ClN2O6S (±0.3 kcal/mol)**

| isomer | enthalpy above the lowest of these (kcal/mol) |
| --- | --- |
| N#C[C@@]1(CO)[C@@H](B(O)OCCO)N[C@H](Cl)[C@@H]2[C@@H](B(O)O)C[C@@]21S | 0.0 |
| N#C[C@@]1(CO)[C@@H](B(O)OCCO)N[C@H](Cl)[C@@H]2[C@H](B(O)O)C[C@@]21S | 5.3 |
| N#C[C@@]1(CO)[C@@H](B(O)OCCO)N[C@@H](Cl)[C@@H]2[C@@H](B(O)O)C[C@]21S | 10.7 |
| N#C[C@@]1(CO)[C@@H](B(O)OCCO)N[C@@H](Cl)[C@H]2[C@H](B(O)O)C[C@@]21S | 18.2 |

**C12H15NO2 (±0.2 kcal/mol)**

| isomer | enthalpy above the lowest of these (kcal/mol) |
| --- | --- |
| C=C[C@@H](CC(C)=O)N/C=C\c1ccco1 | 0.0 |
| C=C[C@@H](CC(C)=O)N/C=C/c1ccco1 | 1.1 |

**C15H25N (±0.3 kcal/mol)**

| isomer | enthalpy above the lowest of these (kcal/mol) |
| --- | --- |
| C#C[C@@]12CCCC[C@H]1CC[C@H](C(C)(C)C)N2 | 0.0 |
| C#C[C@@]12CCCC[C@@H]1CC[C@H](C(C)(C)C)N2 | 1.5 |
| C#C[C@@]12CCCC[C@@H]1CC[C@@H](C(C)(C)C)N2 | 4.5 |
| C#C[C@@]12CCCC[C@H]1CC[C@@H](C(C)(C)C)N2 | 6.8 |

**C9H14O (±0.2 kcal/mol)**

| isomer | enthalpy above the lowest of these (kcal/mol) |
| --- | --- |
| CC(C)(C)[C@@H]1C=C1[C@H]1CO1 | 0.0 |
| CC(C)(C)[C@@H]1C=C1[C@@H]1CO1 | 1.0 |

**C7H6F4N2O (±0.6 kcal/mol)**

| isomer | enthalpy above the lowest of these (kcal/mol) |
| --- | --- |
| CNc1cnc(OC(F)(F)F)c(F)c1 | 0.0 |
| OCCc1cc(F)nnc1C(F)(F)F | 18.4 |